**Reaction energies (calculated, isolated molecules, 298.15 K, ±0.6 kcal/mol)**

| reaction | type | reaction enthalpy (kcal/mol) | Gibbs energy of reaction (kcal/mol) |
| --- | --- | --- | --- |
| CCC(O)CC(C)Cl + hydrogen chloride, Cl = CCCC(O)CC + chlorine, ClCl | reverse of the chlorination of a saturated carbon | 32.1 | 30.9 |
| CC=CCCC + water, O = CCCC(O)CC | reverse of the loss of water | -9.8 | 1.6 |
| CNCCc1ccccc1 + methyl acetate, COC(C)=O = COC(=O)CNCCc1ccccc1 + methane, C | reverse of the exchange of groups with methane | -3.3 | -0.3 |
| COC(=O)CNCCc1ccccc1[N+](=O)[O-] + water, O = COC(=O)CNCCc1ccccc1 + nitric acid, O[N+](=O)[O-] | reverse of the nitration of the aromatic ring with nitric acid | 28.1 | 25.9 |
| C=CCC=CCC(C)=NC + water, O = C=CCC=CCC(C)=O + methylamine, CN | reverse of the imine formation with methylamine | 0.6 | -0.6 |
| CC(=O)CC=CCC(Br)CBr = C=CCC=CCC(C)=O + bromine, BrBr | reverse of the addition of bromine to the C=C bond | 31.7 | 19.4 |
| Cc1ccc(CCCl)cc1 = C=Cc1ccc(C)cc1 + hydrogen chloride, Cl | reverse of the addition of hydrogen chloride to the C=C bond | 13.0 | 2.6 |
| C=Cc1ccc(CCl)cc1 + hydrogen chloride, Cl = C=Cc1ccc(C)cc1 + chlorine, ClCl | reverse of the chlorination of a saturated carbon | 27.2 | 26.3 |
| NC1(N)CSCS1 + 2 water, O = NC1([N+](=O)[O-])CSCS1 + 3 hydrogen, [H][H] | reverse of the reduction of the nitro group with hydrogen | 110.4 | 106.9 |
| NC1([N+](=O)[O-])CSCS1=O + water, O = NC1([N+](=O)[O-])CSCS1 + hydrogen peroxide, OO | reverse of the oxidation of the sulfur atom with hydrogen peroxide | 51.4 | 50.4 |
| CP(C)c1nncnc1[N+](=O)[O-] + water, O = CP(C)c1cncnn1 + nitric acid, O[N+](=O)[O-] | reverse of the nitration of the aromatic ring with nitric acid | 23.8 | 22.4 |
| CP(C)c1cnc(Cl)nn1 + hydrogen chloride, Cl = CP(C)c1cncnn1 + chlorine, ClCl | reverse of the chlorination of the aromatic ring | 28.5 | 28.0 |